Proton affinity by substituent (calculated, gas phase, 298.15 K, ±0.4 kcal/mol)

substituent        molecule                   product                        proton affinity (kcal/mol)
silyl              CSC[SiH3]                  C[SH+]C[SiH3]                  200.6
formyl             CSCC=O                     C[SH+]CC=O                     196.3
2-hydroxyethyl     CSCCCO                     C[SH+]CCCO                     203.7
4-nitrophenyl      CSCc1ccc([N+](=O)[O-])cc1  C[SH+]Cc1ccc([N+](=O)[O-])cc1  195.8
vinyl              C=CCSC                     C=CC[SH+]C                     200.9
phenyl             CSCc1ccccc1                C[SH+]Cc1ccccc1                204.4
nitro              CSC[N+](=O)[O-]            C[SH+]C[N+](=O)[O-]            183.3
4-aminophenyl      CSCc1ccc(N)cc1             C[SH+]Cc1ccc(N)cc1             209.3
4-fluorophenyl     CSCc1ccc(F)cc1             C[SH+]Cc1ccc(F)cc1             201.9
dimethylphosphino  CSCP(C)C                   C[SH+]CP(C)C                   203.3
chloromethyl       CSCCCl                     C[SH+]CCCl                     198.6
methylsulfonyl     CSCS(C)(=O)=O              C[SH+]CS(C)(=O)=O              193.0
2-furyl            CSCc1ccco1                 C[SH+]Cc1ccco1                 203.3
carboxy            CSCC(=O)O                  C[SH+]CC(=O)O                  197.5
hydroxy            CSCO                       C[SH+]CO                       196.0
trifluoromethoxy   CSCOC(F)(F)F               C[SH+]COC(F)(F)F               187.4
oxiranyl           CSCC1CO1                   C[SH+]CC1CO1                   201.4
benzyl             CSCCc1ccccc1               C[SH+]CCc1ccccc1               207.2
isopropenyl        C=C(C)CSC                  C=C(C)C[SH+]C                  202.1
trifluoromethyl    CSCC(F)(F)F                C[SH+]CC(F)(F)F                187.9